Molecules relaxed and distorted, computed positions (Å). Atoms in the order of the SMILES, hydrogens last

# N[C@](O)(C[N+](=O)[O-])c1ccco1

3.882 eV higher:
atom x y z
N1 0.823 -0.369 -1.641
C2 0.217 0.187 -0.623
O3 -0.651 1.147 -1.302
C4 1.207 0.941 0.088
N5 2.047 1.846 -0.580
O6 3.342 1.489 -0.539
O7 1.704 2.792 -1.283
C8 -0.785 -0.467 0.303
C9 -2.035 -0.407 0.618
C10 -2.254 -1.651 1.526
C11 -1.032 -2.270 1.559
O12 -0.138 -1.574 0.852
H13 1.409 -1.081 -1.182
H14 0.225 -0.745 -2.258
H15 -0.036 2.062 -1.493
H16 1.836 0.376 0.641
H17 0.702 1.816 0.812
H18 -2.601 0.337 0.422
H19 -3.226 -1.784 1.851
H20 -0.616 -3.120 2.189

Relaxed:
atom x y z
N1 0.847 -0.349 -1.672
C2 0.151 0.385 -0.627
O3 -0.709 1.316 -1.208
C4 1.215 1.056 0.256
N5 2.177 1.822 -0.588
O6 3.355 1.530 -0.522
O7 1.708 2.705 -1.298
C8 -0.709 -0.465 0.259
C9 -2.015 -0.419 0.612
C10 -2.230 -1.542 1.477
C11 -1.037 -2.174 1.581
O12 -0.089 -1.530 0.843
H13 1.374 -1.121 -1.278
H14 0.155 -0.739 -2.300
H15 -0.150 1.992 -1.613
H16 1.797 0.325 0.804
H17 0.740 1.769 0.924
H18 -2.725 0.320 0.289
H19 -3.147 -1.836 1.953
H20 -0.704 -3.048 2.109

# C[S@](=O)[C@H]1O[C@H]1CCO

0.933 eV higher:
atom x y z
C1 -1.214 2.354 -1.345
S2 0.284 1.478 -0.965
O3 0.297 0.311 -1.957
C4 -0.251 0.973 0.727
O5 -1.496 0.336 0.947
C6 -0.341 -0.350 1.275
C7 -0.055 -1.642 0.506
C8 1.493 -2.045 0.441
O9 2.154 -0.944 -0.166
H10 -1.456 3.208 -0.595
H11 -2.055 1.723 -1.173
H12 -1.182 2.730 -2.260
H13 0.019 1.881 1.421
H14 -0.192 -0.398 2.348
H15 -0.573 -2.467 0.931
H16 -0.415 -1.474 -0.566
H17 1.600 -2.903 -0.179
H18 1.882 -2.104 1.436
H19 1.773 -0.698 -0.980

Relaxed:
atom x y z
C1 -1.270 2.367 -1.275
S2 0.248 1.482 -0.922
O3 0.253 0.308 -1.836
C4 -0.264 1.003 0.742
O5 -1.515 0.374 0.940
C6 -0.316 -0.368 1.258
C7 -0.050 -1.612 0.467
C8 1.433 -1.957 0.416
O9 2.206 -0.949 -0.203
H10 -1.377 3.190 -0.570
H11 -2.097 1.667 -1.188
H12 -1.182 2.746 -2.289
H13 -0.036 1.819 1.424
H14 -0.152 -0.455 2.329
H15 -0.589 -2.435 0.942
H16 -0.437 -1.488 -0.542
H17 1.553 -2.915 -0.097
H18 1.834 -2.073 1.424
H19 1.756 -0.701 -1.022

# [SiH3]CO/C=C/c1ccccc1

Relaxed:
atom x y z
Si1 0.366 4.748 0.233
C2 0.402 2.900 -0.126
O3 -0.291 2.242 0.930
C4 -0.398 0.895 0.838
C5 0.095 0.105 -0.125
C6 -0.074 -1.352 -0.144
C7 -1.094 -2.010 0.554
C8 -1.199 -3.394 0.523
C9 -0.300 -4.154 -0.220
C10 0.704 -3.512 -0.937
C11 0.813 -2.127 -0.898
H12 1.072 5.433 -0.867
H13 1.048 5.026 1.508
H14 -1.028 5.219 0.296
H15 -0.078 2.680 -1.085
H16 1.433 2.536 -0.188
H17 -0.949 0.506 1.682
H18 0.683 0.529 -0.927
H19 -1.825 -1.437 1.108
H20 -1.995 -3.880 1.069
H21 -0.388 -5.229 -0.248
H22 1.403 -4.089 -1.524
H23 1.600 -1.635 -1.453

1.160 eV higher:
atom x y z
Si1 0.366 4.748 0.233
C2 0.402 2.900 -0.126
O3 -0.270 2.511 0.949
C4 -0.398 0.895 0.838
C5 0.095 0.105 -0.125
C6 -0.074 -1.352 -0.144
C7 -1.094 -2.010 0.554
C8 -1.199 -3.394 0.523
C9 -0.300 -4.154 -0.220
C10 0.704 -3.512 -0.937
C11 0.813 -2.127 -0.898
H12 1.072 5.433 -0.867
H13 1.048 5.026 1.508
H14 -1.028 5.219 0.296
H15 -0.078 2.680 -1.085
H16 1.433 2.536 -0.188
H17 -0.949 0.506 1.682
H18 0.683 0.529 -0.927
H19 -1.825 -1.437 1.108
H20 -1.995 -3.880 1.069
H21 -0.388 -5.229 -0.248
H22 1.403 -4.089 -1.524
H23 1.600 -1.635 -1.453

# CC[C@H]1C(=O)NC(=O)[C@@H]1P(C)C

Relaxed:
atom x y z
C1 -0.256 -3.006 0.777
C2 0.533 -2.386 -0.367
C3 0.815 -0.902 -0.136
C4 1.747 -0.372 -1.211
O5 2.875 -0.730 -1.442
N6 1.060 0.597 -1.919
C7 -0.232 0.821 -1.475
O8 -1.015 1.571 -2.009
C9 -0.430 -0.003 -0.223
P10 -0.624 1.028 1.321
C11 -2.127 1.997 0.923
C12 0.661 2.306 1.020
H13 0.303 -2.940 1.710
H14 -1.209 -2.500 0.930
H15 -0.464 -4.055 0.581
H16 1.488 -2.900 -0.486
H17 -0.010 -2.500 -1.308
H18 1.327 -0.793 0.825
H19 1.444 1.061 -2.727
H20 -1.353 -0.576 -0.324
H21 -2.066 2.478 -0.051
H22 -2.996 1.340 0.946
H23 -2.256 2.750 1.701
H24 0.501 2.850 0.087
H25 1.652 1.852 1.009
H26 0.633 3.015 1.846

0.424 eV higher:
atom x y z
C1 -0.270 -3.000 0.780
C2 0.558 -2.390 -0.385
C3 0.803 -0.890 -0.122
C4 1.747 -0.333 -1.155
O5 2.860 -0.762 -1.441
N6 1.033 0.576 -1.937
C7 -0.210 0.836 -1.467
O8 -0.965 1.572 -1.982
C9 -0.451 0.021 -0.185
P10 -0.656 1.036 1.320
C11 -2.136 2.025 0.912
C12 0.691 2.303 1.034
H13 0.309 -2.930 1.732
H14 -1.272 -2.511 0.904
H15 -0.467 -4.022 0.562
H16 1.488 -2.873 -0.476
H17 0.000 -2.461 -1.357
H18 1.329 -0.783 0.860
H19 1.427 1.096 -2.732
H20 -1.368 -0.617 -0.305
H21 -2.068 2.464 -0.073
H22 -2.979 1.355 0.937
H23 -2.286 2.755 1.712
H24 0.506 2.815 0.037
H25 1.664 1.853 1.006
H26 0.664 3.026 1.851